Computed conformers of C=C[C@H](S/C=C/OC(F)(F)F)B(O)O (isolated molecules, atoms numbered as in the SMILES, hydrogens last, ±0.4 kJ/mol)

conformer: shape | energy above the lowest (kJ/mol)
1: C1-C2-C3-S4 -106°; C2-C3-S4-C5 73°; C3-S4-C5-C6 -107°; C5-C6-O7-C8 -172°; C6-O7-C8-F9 -61° | 0.00
2: C1-C2-C3-S4 -112°; C2-C3-S4-C5 68°; C3-S4-C5-C6 129°; C5-C6-O7-C8 166°; C6-O7-C8-F9 -59° | 0.37
3: C1-C2-C3-S4 -119°; C2-C3-S4-C5 55°; C3-S4-C5-C6 126°; C5-C6-O7-C8 165°; C6-O7-C8-F9 60° | 0.90